**Calculated reaction energies (isolated molecules, 298.15 K, ±3 kJ/mol)**

reaction: type; reaction enthalpy (kJ/mol)
- CC(O)C(N)=O + NCOC=O -> NCOC(=O)C(O)C(N)=O + C: reverse of the exchange of groups with methane; -32.3
- N + NCOC(=O)C(O)C(=O)O -> NCOC(=O)C(O)C(N)=O + O: reverse of the hydrolysis of the C(=O)-N bond; -18.9
- NCOC(=O)C(O)(Cl)C(N)=O + Cl -> NCOC(=O)C(O)C(N)=O + ClCl: reverse of the chlorination of a saturated carbon; 120.3
- CC(O)C(=O)OCN + NC=O -> NCOC(=O)C(O)C(N)=O + C: reverse of the exchange of groups with methane; -25.7
- NC(N)C(=O)O + NCO -> NCOC(=O)C(N)N + O: reverse of the hydrolysis of the C(=O)-O bond; -17.6
- CC(N)N + NCOC=O -> NCOC(=O)C(N)N + C: reverse of the exchange of groups with methane; -36.6
- CC(=O)OCN + NCN -> NCOC(=O)C(N)N + C: reverse of the exchange of groups with methane; -22.0
- NC(Cl)OC(=O)C(N)N + Cl -> NCOC(=O)C(N)N + ClCl: reverse of the chlorination of a saturated carbon; 115.8
- CC=O + CCC=CP -> CC(=O)CC=CP + C: reverse of the exchange of groups with methane; -37.8
- CC(=O)CCC(P)Br -> CC(=O)CC=CP + Br: reverse of the addition of hydrogen bromide to the C=C bond; 73.6
- O=C(CCl)CC=CP + Cl -> CC(=O)CC=CP + ClCl: reverse of the chlorination of a saturated carbon; 103.7
- CC(=O)CC(Br)CP -> CC(=O)CC=CP + Br: reverse of the addition of hydrogen bromide to the C=C bond; 75.1
- COC(=O)CC1CC=CCC1CN(C)C -> COC(=O)CC=CCN(C)C + C=CC=C: reverse of the Diels-Alder reaction with 1,3-butadiene; 168.6
- CC=CCN(C)C + COC(C)=O -> COC(=O)CC=CCN(C)C + C: reverse of the exchange of groups with methane; -7.1
- COC(=O)C(Cl)C=CCN(C)C + Cl -> COC(=O)CC=CCN(C)C + ClCl: reverse of the chlorination of a saturated carbon; 108.4
- COC(=O)CC=CC(Cl)N(C)C + Cl -> COC(=O)CC=CCN(C)C + ClCl: reverse of the chlorination of a saturated carbon; 143.8
- NC(=O)C1CCCC1O -> N#CC1CCCC1O + O: reverse of the addition of water to the C≡N bond; 78.3
- C#N + CC1CCCC1O -> N#CC1CCCC1O + C: reverse of the exchange of groups with methane; -44.6
- N#CC1CCCC1=O + [H][H] -> N#CC1CCCC1O: reverse of the loss of hydrogen from the alcohol; -67.8
- N#CC1C=CCC1 + O -> N#CC1CCCC1O: reverse of the loss of water; -43.3
- COC(C)(O)c1cc2ccc(F)cc2o1 -> CC(=O)c1cc2ccc(F)cc2o1 + CO: reverse of the addition of methanol to the carbonyl group; 29.5
- CC + O=Cc1cc2ccc(F)cc2o1 -> CC(=O)c1cc2ccc(F)cc2o1 + C: reverse of the exchange of groups with methane; -44.1
- CC(=NO)c1cc2ccc(F)cc2o1 + O -> CC(=O)c1cc2ccc(F)cc2o1 + NO: reverse of the oxime formation; 46.4
- CC(O)c1cc2ccc(F)cc2o1 -> CC(=O)c1cc2ccc(F)cc2o1 + [H][H]: reverse of the hydrogenation of the C=O bond; 54.2